Distorted molecules, calculated positions (Å) and forces (eV/Å, ±0.009). Atoms in the order of the SMILES, hydrogens last

NC[C@@H](Cl)CC[C@H]1CO1:

Energy above the relaxed shape: 3.00 eV

atom x y z Fx Fy Fz
N1 0.11 2.50 0.76 -1.09 1.07 2.62
C2 -0.37 1.70 -0.30 -5.34 1.46 3.61
C3 0.53 0.88 -0.86 2.78 -3.86 -8.81
Cl4 1.71 1.93 -1.81 0.42 0.60 -0.47
C5 1.37 -0.01 -0.20 2.92 -2.58 6.96
C6 0.58 -1.04 0.70 -0.19 3.27 2.24
C7 -0.20 -1.95 -0.04 2.34 -1.12 -5.37
C8 -1.38 -2.50 0.37 -6.07 -2.40 -2.30
O9 -1.49 -1.44 -0.72 1.94 -0.56 1.89
H10 -0.72 2.93 1.25 1.76 -0.50 -0.87
H11 0.72 3.22 0.41 0.10 0.40 -0.01
H12 -0.74 2.28 -1.07 -1.30 1.14 -1.65
H13 -1.21 1.07 0.09 0.60 0.54 -0.30
H14 0.08 0.26 -1.74 0.12 1.40 1.45
H15 2.19 -0.65 -0.65 -1.17 1.33 -0.44
H16 1.86 0.63 0.64 -0.13 -1.05 -1.40
H17 1.33 -1.44 1.39 -0.31 -0.65 -0.33
H18 -0.22 -0.59 1.40 1.43 0.27 -0.75
H19 0.41 -2.41 -0.90 -1.11 -0.03 1.45
H20 -1.94 -2.09 1.19 0.35 -0.30 0.83
H21 -1.94 -3.43 -0.14 1.96 1.56 1.65

CC(C)[C@@H](N)C(=O)NCCN:

Energy above the relaxed shape: 0.57 eV

atom x y z Fx Fy Fz
C1 -1.47 -2.24 0.77 0.05 0.03 -0.12
C2 -1.87 -0.78 0.97 -1.03 -0.57 0.39
C3 -2.68 -0.66 2.31 7.77 5.64 -0.03
C4 -0.66 0.16 0.85 -0.24 0.04 0.44
N5 0.41 -0.03 1.83 0.03 -0.02 0.01
C6 -0.11 0.11 -0.58 -0.10 -0.06 -0.09
O7 -0.86 0.08 -1.55 0.03 0.01 0.03
N8 1.23 0.11 -0.69 0.01 0.01 0.05
C9 1.90 0.12 -1.97 0.00 0.04 -0.02
C10 1.97 1.51 -2.58 -0.01 -0.02 0.00
N11 2.74 2.39 -1.69 0.00 -0.01 0.01
H12 -0.81 -2.59 1.56 0.00 0.00 0.01
H13 -2.36 -2.87 0.79 0.01 -0.01 -0.01
H14 -0.98 -2.39 -0.19 0.02 -0.04 -0.01
H15 -2.54 -0.49 0.17 0.06 -0.03 -0.12
H16 -3.47 -1.20 2.36 -5.09 -3.49 0.25
H17 -1.93 -0.87 3.14 -1.17 -0.16 -0.69
H18 -2.86 0.46 2.45 -0.35 -1.38 -0.09
H19 -1.02 1.19 0.97 0.01 0.01 -0.01
H20 0.58 -1.01 1.98 -0.01 0.01 -0.01
H21 0.14 0.36 2.72 0.00 0.01 0.02
H22 1.75 0.20 0.17 0.00 0.00 0.00
H23 1.35 -0.54 -2.64 -0.01 -0.01 0.00
H24 2.91 -0.27 -1.83 0.01 -0.01 0.01
H25 2.50 1.44 -3.53 0.01 0.00 0.00
H26 0.96 1.86 -2.78 -0.01 0.01 0.00
H27 2.88 3.29 -2.14 0.00 0.01 0.00
H28 2.20 2.58 -0.86 0.00 0.00 0.00